**Enthalpies of homolysis, calculated (gas phase, 298.15 K, machine-learned potential, ±2 kJ/mol)**

CC(C)(C)C(=O)C(=O)S:

bond	radicals formed	enthalpy of homolysis (kJ/mol)
C-H	[CH2]C(C)(C)C(=O)C(=O)S + hydrogen atom, [H]	423
S-H	CC(C)(C)C(=O)C(=O)[S] + hydrogen atom, [H]	369
C-C	tert-butyl radical, C[C](C)C + O=[C]C(=O)S	348
C-C	methyl radical, [CH3] + C[C](C)C(=O)C(=O)S	319
C-S	CC(C)(C)C(=O)[C]=O + sulfanyl radical, [SH]	303
C-C	CC(C)(C)[C]=O + O=[C]S	289

CC(C)CCC(C)C=O:

bond	radicals formed	enthalpy of homolysis (kJ/mol)
C-H	[CH2]C(C)CCC(C)C=O + hydrogen atom, [H]	426
C-H	[CH2]C(C=O)CCC(C)C + hydrogen atom, [H]	425
C-H	CC(C)[CH]CC(C)C=O + hydrogen atom, [H]	415
C-H	CC([CH]CC(C)C)C=O + hydrogen atom, [H]	410
C-H	C[C](C)CCC(C)C=O + hydrogen atom, [H]	404
C-H	CC(C)CCC(C)[C]=O + hydrogen atom, [H]	373
C-C	[CH2]C(C)C + [CH2]C(C)C=O	372
C-C	methyl radical, [CH3] + C[CH]CCC(C)C=O	368
C-C	isopropyl radical, C[CH]C + [CH2]CC(C)C=O	366
C-H	C[C](C=O)CCC(C)C + hydrogen atom, [H]	358
C-C	C[CH]CCC(C)C + formyl radical, [CH]=O	343
C-C	CC(C)CC[CH]C=O + methyl radical, [CH3]	332
C-C	[CH2]CC(C)C + C[CH]C=O	327

N#CC(CF)CCF:

bond	radicals formed	enthalpy of homolysis (kJ/mol)
C-C	[C]#N + FC[CH]CCF	497
C-F	[CH2]CC(C#N)CF + fluorine atom, [F]	472
C-F	[CH2]C(C#N)CCF + fluorine atom, [F]	471
C-H	N#CC([CH]CF)CF + hydrogen atom, [H]	428
C-H	N#CC([CH]F)CCF + hydrogen atom, [H]	422
C-H	N#CC(CF)C[CH]F + hydrogen atom, [H]	419
C-C	[CH2]C(C#N)CF + [CH2]F	391
C-H	N#C[C](CF)CCF + hydrogen atom, [H]	385
C-C	N#C[CH]CF + [CH2]CF	353
C-C	N#C[CH]CCF + [CH2]F	348

NC(=O)COCB(O)O:

bond	radicals formed	enthalpy of homolysis (kJ/mol)
B-O	NC(=O)COC[B]O + hydroxyl radical, [OH]	633
O-H	NC(=O)COCB([O])O + hydrogen atom, [H]	485
N-H	[NH]C(=O)COCB(O)O + hydrogen atom, [H]	479
C-N	amino radical, [NH2] + O=[C]COCB(O)O	423
C-B	[CH2]OCC(N)=O + O[B]O	419
C-H	NC(=O)[CH]OCB(O)O + hydrogen atom, [H]	374
C-H	NC(=O)CO[CH]B(O)O + hydrogen atom, [H]	371
C-C	N[C]=O + [CH2]OCB(O)O	351
C-O	[CH2]C(N)=O + [O]CB(O)O	335
C-O	NC(=O)C[O] + [CH2]B(O)O	335

C#CC=C(C)CC=C:

bond	radicals formed	enthalpy of homolysis (kJ/mol)
C-C	[C]#C + [CH]=C(C)CC=C	587
C-H	[C]#CC=C(C)CC=C + hydrogen atom, [H]	537
C-H	[CH]=CCC(C)=CC#C + hydrogen atom, [H]	467
C-H	C#CC=C(C)C[C]=C + hydrogen atom, [H]	453
C-H	C#C[C]=C(C)CC=C + hydrogen atom, [H]	431
C-C	C#CC=[C]CC=C + methyl radical, [CH3]	430
C-C	C#CC=[C]C + allyl radical, [CH2]C=C	362
C-H	C#CC=C([CH2])CC=C + hydrogen atom, [H]	355
C-C	C#CC=C([CH2])C + vinyl radical, [CH]=C	347
C-H	C#CC=C(C)[CH]C=C + hydrogen atom, [H]	315

CCc1coc(CN)n1:

bond	radicals formed	enthalpy of homolysis (kJ/mol)
C-H	CCc1[c]oc(CN)n1 + hydrogen atom, [H]	506
C-C	ethyl radical, [CH2]C + NCc1n[c]co1	462
C-C	CCc1co[c]n1 + [CH2]N	438
C-H	[CH2]Cc1coc(CN)n1 + hydrogen atom, [H]	427
N-H	CCc1coc(C[NH])n1 + hydrogen atom, [H]	422
C-H	C[CH]c1coc(CN)n1 + hydrogen atom, [H]	369
C-H	CCc1coc([CH]N)n1 + hydrogen atom, [H]	331
C-C	methyl radical, [CH3] + [CH2]c1coc(CN)n1	329
C-N	[CH2]c1nc(CC)co1 + amino radical, [NH2]	307

O=Cc1nccs1:

bond	radicals formed	enthalpy of homolysis (kJ/mol)
C-H	O=Cc1nc[c]s1 + hydrogen atom, [H]	496
C-H	O=Cc1n[c]cs1 + hydrogen atom, [H]	481
C-C	formyl radical, [CH]=O + [c]1nccs1	408
C-H	O=[C]c1nccs1 + hydrogen atom, [H]	388

CN1CCC(C#N)C1:

bond	radicals formed	enthalpy of homolysis (kJ/mol)
C-C	CN1C[CH]CC1 + [C]#N	495
C-H	CN1C[CH]C(C#N)C1 + hydrogen atom, [H]	414
C-H	[CH2]N1CCC(C#N)C1 + hydrogen atom, [H]	391
C-H	CN1[CH]C(C#N)CC1 + hydrogen atom, [H]	382
C-H	CN1[CH]CC(C#N)C1 + hydrogen atom, [H]	382
C-H	CN1CC[C](C#N)C1 + hydrogen atom, [H]	374
C-N	methyl radical, [CH3] + N#CC1CC[N]C1	326